Reaction enthalpies from bond strengths (computed, isolated molecules, 298.15 K, bond dissociation enthalpies in kJ/mol, ±2 kJ/mol)

CC1CCCN1B(O)O + C (methane) -> CC (ethane) + OB(O)N1CCCC1
Broken: C-C in CC1CCCN1B(O)O 339.7, C-H in C (methane) 438.0
Formed: C-C in CC (ethane) 376.5, C-H in OB(O)N1CCCC1 377.4
ΔH = 777.7 - 753.9 = 23.8 kJ/mol

CC1CCCS1 + CCl (chloromethane) -> CC1CCC(C)S1 + Cl (hydrogen chloride)
Broken: C-H in CC1CCCS1 381.6, C-Cl in CCl (chloromethane) 349.7
Formed: C-C in CC1CCC(C)S1 341.3, H-Cl in Cl (hydrogen chloride) 431.1
ΔH = 731.3 - 772.4 = -41.1 kJ/mol

CC1CCSCC1 + OO (hydrogen peroxide) -> O (water) + OCC1CCSCC1
Broken: H-C in CC1CCSCC1 426.0, O-O in OO (hydrogen peroxide) 209.5
Formed: H-O in O (water) 496.4, C-O in OCC1CCSCC1 394.1
ΔH = 635.5 - 890.5 = -255.0 kJ/mol